Bond lengths and angles (calculated, isolated molecules, atoms numbered as in the SMILES, hydrogens last):

C#C[C@]12CC[C@@H]1NCN2:

bond	length (Å)
C1#C2	1.208
C2-C3	1.468
C3-C4	1.569
C4-C5	1.576
C5-C6	1.542
C6-N7	1.453
N7-C8	1.487
C8-N9	1.535
C6-C3	1.509
N9-C3	1.454

angle	value (degrees)
C1-C2-C3	177.1
C2-C3-C4	108.2
C2-C3-C6	112.2
C2-C3-N9	111.2
C4-C3-C6	85.1
C4-C3-N9	134.5
C6-C3-N9	100.0
C3-C4-C5	86.3
C4-C5-C6	83.8
C5-C6-N7	142.2
C5-C6-C3	89.6
N7-C6-C3	105.5
C6-N7-C8	97.1
N7-C8-N9	110.1

C#C[C@]12CCC[C@H](C)NC[C@]1(C)[C@H](C(=O)O)SCN2:

bond	length (Å)
C1#C2	1.207
C2-C3	1.477
C3-C4	1.552
C4-C5	1.534
C5-C6	1.527
C6-C7	1.522
C7-C8	1.527
C7-N9	1.464
N9-C10	1.461
C10-C11	1.548
C11-C12	1.533
C11-C13	1.563
C13-C14	1.546
C14=O15	1.200
C14-O16	1.338
C13-S17	1.820
S17-C18	1.809
C18-N19	1.446
C11-C3	1.572
N19-C3	1.481

angle	value (degrees)
C1-C2-C3	175.6
C2-C3-C4	110.1
C2-C3-C11	110.6
C2-C3-N19	109.2
C4-C3-C11	113.3
C4-C3-N19	105.7
C11-C3-N19	107.8
C3-C4-C5	118.8
C4-C5-C6	119.7
C5-C6-C7	116.6
C6-C7-C8	110.2
C6-C7-N9	110.7
C8-C7-N9	113.3
C7-N9-C10	116.1

C#C[C@]12CCC[C@@H](C)NC[C@]1(C)[C@@H](C(=O)O)SCN2:

bond	length (Å)
C1#C2	1.206
C2-C3	1.475
C3-C4	1.553
C4-C5	1.540
C5-C6	1.525
C6-C7	1.522
C7-C8	1.520
C7-N9	1.461
N9-C10	1.458
C10-C11	1.546
C11-C12	1.527
C11-C13	1.557
C13-C14	1.512
C14=O15	1.203
C14-O16	1.350
C13-S17	1.821
S17-C18	1.829
C18-N19	1.438
C11-C3	1.577
N19-C3	1.477

angle	value (degrees)
C1-C2-C3	179.8
C2-C3-C4	108.5
C2-C3-C11	110.0
C2-C3-N19	106.3
C4-C3-C11	114.4
C4-C3-N19	105.4
C11-C3-N19	111.8
C3-C4-C5	119.2
C4-C5-C6	117.3
C5-C6-C7	115.8
C6-C7-C8	110.1
C6-C7-N9	111.1
C8-C7-N9	108.9
C7-N9-C10	117.6

C#C[C@]12CCC[C@@]1(Cl)N[C@@H](C(C)=O)S2:

bond	length (Å)
C1#C2	1.205
C2-C3	1.455
C3-C4	1.541
C4-C5	1.534
C5-C6	1.548
C6-C7	1.529
C7-Cl8	1.792
C7-N9	1.434
N9-C10	1.433
C10-C11	1.520
C11-C12	1.499
C11=O13	1.211
C10-S14	1.868
C7-C3	1.563
S14-C3	1.816

angle	value (degrees)
C1-C2-C3	177.1
C2-C3-C4	110.8
C2-C3-C7	114.2
C2-C3-S14	110.6
C4-C3-C7	100.7
C4-C3-S14	114.8
C7-C3-S14	105.4
C3-C4-C5	103.8
C4-C5-C6	105.9
C5-C6-C7	105.8
C6-C7-Cl8	112.7
C6-C7-N9	111.9
C6-C7-C3	105.2
Cl8-C7-N9	108.5

C#C[C@]12CCC[C@]1(F)N[C@H](NCc1ccccc1)C2:

bond	length (Å)
C1#C2	1.206
C2-C3	1.468
C3-C4	1.532
C4-C5	1.560
C5-C6	1.560
C6-C7	1.507
C7-F8	1.436
C7-N9	1.403
N9-C10	1.499
C10-N11	1.445
N11-C12	1.460
C12-C13	1.508
C13:C14	1.396
C14:C15	1.389
C15:C16	1.393
C16:C17	1.389
C17:C18	1.393
C10-C19	1.552
C7-C3	1.530
C18:C13	1.392
C19-C3	1.532

angle	value (degrees)
C1-C2-C3	177.2
C2-C3-C4	108.9
C2-C3-C7	110.2
C2-C3-C19	110.1
C4-C3-C7	100.6
C4-C3-C19	125.9
C7-C3-C19	99.5
C3-C4-C5	102.8
C4-C5-C6	107.4
C5-C6-C7	101.8
C6-C7-F8	104.3
C6-C7-N9	126.8
C6-C7-C3	104.9
F8-C7-N9	109.2

C#C[C@]12CCC[C@@]1(F)N[C@H](NCc1ccccc1)C2:

bond	length (Å)
C1#C2	1.206
C2-C3	1.459
C3-C4	1.541
C4-C5	1.536
C5-C6	1.546
C6-C7	1.521
C7-F8	1.410
C7-N9	1.416
N9-C10	1.454
C10-N11	1.455
N11-C12	1.456
C12-C13	1.505
C13:C14	1.392
C14:C15	1.392
C15:C16	1.389
C16:C17	1.393
C17:C18	1.389
C10-C19	1.551
C7-C3	1.540
C18:C13	1.396
C19-C3	1.539

angle	value (degrees)
C1-C2-C3	178.4
C2-C3-C4	110.5
C2-C3-C7	112.7
C2-C3-C19	114.0
C4-C3-C7	100.3
C4-C3-C19	114.6
C7-C3-C19	103.8
C3-C4-C5	104.4
C4-C5-C6	105.9
C5-C6-C7	104.8
C6-C7-F8	110.5
C6-C7-N9	114.5
C6-C7-C3	107.7
F8-C7-N9	111.1